Bond lengths and angles (calculated, isolated molecules, atoms numbered as in the SMILES, hydrogens last)

**NBCCO**

bond: length (Å)
N1-B2: 1.389
B2-C3: 1.582
C3-C4: 1.521
C4-O5: 1.429
N1-H6: 1.003
N1-H7: 1.007
B2-H8: 1.195
C3-H9: 1.098
C3-H10: 1.095
C4-H11: 1.089
C4-H12: 1.093
O5-H13: 0.959

angle: value (degrees)
N1-B2-C3: 121.3
B2-C3-C4: 116.4
C3-C4-O5: 113.1

**C=CC/C=N/C(=O)CCC**

bond: length (Å)
C1=C2: 1.332
C2-C3: 1.502
C3-C4: 1.496
C4=N5: 1.272
N5-C6: 1.419
C6=O7: 1.209
C6-C8: 1.507
C8-C9: 1.519
C9-C10: 1.523
C1-H11: 1.080
C1-H12: 1.082
C2-H13: 1.084
C3-H14: 1.089
C3-H15: 1.092
C4-H16: 1.094
C8-H17: 1.093
C8-H18: 1.093
C9-H19: 1.090
C9-H20: 1.091
C10-H21: 1.091
C10-H22: 1.089
C10-H23: 1.089

angle: value (degrees)
C1-C2-C3: 124.2
C2-C3-C4: 110.6
C3-C4-N5: 122.0
C4-N5-C6: 116.2
N5-C6-O7: 122.4
N5-C6-C8: 113.1
O7-C6-C8: 124.4
C6-C8-C9: 113.5
C8-C9-C10: 112.5

**C=CC/C=N\C(=O)CCC**

bond: length (Å)
C1=C2: 1.331
C2-C3: 1.503
C3-C4: 1.506
C4=N5: 1.270
N5-C6: 1.407
C6=O7: 1.210
C6-C8: 1.507
C8-C9: 1.518
C9-C10: 1.521
C1-H11: 1.082
C1-H12: 1.080
C2-H13: 1.083
C3-H14: 1.091
C3-H15: 1.091
C4-H16: 1.088
C8-H17: 1.093
C8-H18: 1.094
C9-H19: 1.089
C9-H20: 1.091
C10-H21: 1.090
C10-H22: 1.090
C10-H23: 1.089

angle: value (degrees)
C1-C2-C3: 123.8
C2-C3-C4: 109.5
C3-C4-N5: 127.0
C4-N5-C6: 120.1
N5-C6-O7: 122.0
N5-C6-C8: 113.8
O7-C6-C8: 124.1
C6-C8-C9: 113.4
C8-C9-C10: 111.7

**C=CC[C@@H](Br)Cc1ccccc1**

bond: length (Å)
C1=C2: 1.332
C2-C3: 1.497
C3-C4: 1.524
C4-Br5: 1.965
C4-C6: 1.524
C6-C7: 1.508
C7:C8: 1.396
C8:C9: 1.390
C9:C10: 1.392
C10:C11: 1.390
C11:C12: 1.392
C12:C7: 1.394
C1-H13: 1.080
C1-H14: 1.083
C2-H15: 1.084
C3-H16: 1.093
C3-H17: 1.092
C4-H18: 1.087
C6-H19: 1.090
C6-H20: 1.090
C8-H21: 1.083
C9-H22: 1.081
C10-H23: 1.081
C11-H24: 1.081
C12-H25: 1.082

angle: value (degrees)
C1-C2-C3: 123.8
C2-C3-C4: 114.5
C3-C4-Br5: 109.9
C3-C4-C6: 114.7
Br5-C4-C6: 108.7
C4-C6-C7: 111.0
C6-C7-C8: 120.2
C6-C7-C12: 121.1
C8-C7-C12: 118.7
C7-C8-C9: 120.8
C8-C9-C10: 120.1
C9-C10-C11: 119.6
C10-C11-C12: 120.1
C11-C12-C7: 120.7

**CO[C@@H]1CC[C@H](Oc2ncncn2)C1**

bond: length (Å)
C1-O2: 1.408
O2-C3: 1.419
C3-C4: 1.523
C4-C5: 1.526
C5-C6: 1.522
C6-O7: 1.441
O7-C8: 1.321
C8:N9: 1.337
N9:C10: 1.323
C10:N11: 1.338
N11:C12: 1.327
C12:N13: 1.332
C6-C14: 1.540
C14-C3: 1.538
N13:C8: 1.333
C1-H15: 1.086
C1-H16: 1.093
C1-H17: 1.095
C3-H18: 1.095
C4-H19: 1.092
C4-H20: 1.087
C5-H21: 1.088
C5-H22: 1.089
C6-H23: 1.089
C10-H24: 1.082
C12-H25: 1.082
C14-H26: 1.089
C14-H27: 1.088

angle: value (degrees)
C1-O2-C3: 112.8
O2-C3-C4: 106.7
O2-C3-C14: 112.0
C4-C3-C14: 103.9
C3-C4-C5: 102.9
C4-C5-C6: 102.7
C5-C6-O7: 107.9
C5-C6-C14: 106.1
O7-C6-C14: 113.4
C6-O7-C8: 117.5
O7-C8-N9: 114.5
O7-C8-N13: 119.8
N9-C8-N13: 125.7
C8-N9-C10: 113.9

**C=C(/C=C/[N+](=O)[O-])[C@@H]1CO1**

bond: length (Å)
C1=C2: 1.340
C2-C3: 1.455
C3=C4: 1.334
C4-N5: 1.452
N5=O6: 1.226
N5-O7: 1.222
C2-C8: 1.487
C8-C9: 1.467
C9-O10: 1.429
O10-C8: 1.419
C1-H11: 1.080
C1-H12: 1.079
C3-H13: 1.082
C4-H14: 1.077
C8-H15: 1.085
C9-H16: 1.082
C9-H17: 1.082

angle: value (degrees)
C1-C2-C3: 120.4
C1-C2-C8: 121.3
C3-C2-C8: 118.3
C2-C3-C4: 123.9
C3-C4-N5: 120.4
C4-N5-O6: 115.7
C4-N5-O7: 119.2
O6-N5-O7: 125.1
C2-C8-C9: 121.2
C2-C8-O10: 116.6
C9-C8-O10: 59.3
C8-C9-O10: 58.7
C9-O10-C8: 62.0